Relaxed molecules: computed positions (Å); atoms in the order of the SMILES, hydrogens last

**C[C@H](CN)N=O**

Bonds of each atom but hydrogen, with their lengths:
C1: C2 1.518, H7 1.089, H8 1.091, H9 1.088
C2: C1 1.518, C3 1.536, N5 1.478, H10 1.093
C3: C2 1.536, N4 1.448, H11 1.090, H12 1.092
N4: C3 1.448, H13 1.011, H14 1.012
N5: C2 1.478, O6 1.210
O6: N5 1.210

Angles: C1–C2–C3 111°, C1–C2–N5 108°, C3–C2–N5 106°, C2–C3–N4 116°, C2–N5–O6 114°

atom  x (Å)   y (Å)   z (Å)
C1    1.513   -0.119  -0.927
C2    0.064   0.048   -0.508
C3    -0.068  0.197   1.015
N4    -1.402  0.436   1.526
N5    -0.661  -1.190  -0.862
O6    -1.738  -0.995  -1.377
H7    1.604   -0.220  -2.007
H8    1.940   -1.009  -0.463
H9    2.092   0.746   -0.611
H10   -0.423  0.888   -1.009
H11   0.576   1.024   1.313
H12   0.331   -0.703  1.488
H13   -1.818  1.245   1.084
H14   -2.013  -0.348  1.338

**CN(C)[C@H](C=O)/C=C\B(O)O**

Bonds of each atom but hydrogen, with their lengths:
C1: N2 1.453, H12 1.098, H13 1.090, H14 1.087
N2: C1 1.453, C3 1.455, C4 1.464
C3: N2 1.455, H15 1.090, H16 1.098, H17 1.088
C4: N2 1.464, C5 1.515, C7 1.503, H18 1.092
C5: C4 1.515, O6 1.206, H19 1.105
O6: C5 1.206
C7: C4 1.503, C8 1.342, H20 1.084
C8: C7 1.342, B9 1.560, H21 1.088
B9: C8 1.560, O10 1.369, O11 1.366
O10: B9 1.369, H22 0.956
O11: B9 1.366, H23 0.960

Angles: C1–N2–C3 111°, C1–N2–C4 112°, C3–N2–C4 113°, N2–C4–C5 107°, N2–C4–C7 115°, C5–C4–C7 111°, C4–C5–O6 125°, C4–C7–C8 126°, C7–C8–B9 129°, C8–B9–O10 121°, C8–B9–O11 122°, O10–B9–O11 117°

atom  x (Å)   y (Å)   z (Å)
C1    0.675   0.428   -1.821
N2    1.384   0.573   -0.561
C3    2.432   -0.429  -0.440
C4    0.478   0.600   0.589
C5    1.249   1.176   1.759
O6    1.207   0.748   2.886
C7    -0.145  -0.722  0.940
C8    -1.411  -1.096  0.700
B9    -2.573  -0.258  0.083
O10   -3.852  -0.744  0.037
O11   -2.373  0.990   -0.434
H12   0.176   -0.545  -1.917
H13   1.389   0.529   -2.638
H14   -0.077  1.208   -1.909
H15   2.926   -0.339  0.528
H16   2.059   -1.457  -0.543
H17   3.174   -0.259  -1.218
H18   -0.302  1.327   0.354
H19   1.873   2.048   1.492
H20   0.522   -1.428  1.422
H21   -1.662  -2.107  1.014
H22   -3.943  -1.613  0.424
H23   -3.199  1.363   -0.751